Geometry and vibrations of O=C(CO)C[C@H](O)c1ccc(Cl)cc1, C10H11ClO3 (calculated, isolated molecules, Å, at the energy minimum)

25
O=C(CO)C[C@H](O)c1ccc(Cl)cc1 C10H11ClO3
H 4.5788 -1.1036 1.1904
C 3.3151 0.2249 1.7010
Cl -5.2253 1.7168 -0.9115
C -2.0920 -0.3120 0.4882
C 2.4623 -0.4588 0.6604
H -1.8351 -0.8529 1.3907
H 0.6314 0.3947 1.3356
H -4.0533 0.2281 1.1996
H 3.3883 1.2863 1.4438
H 2.7846 0.1635 2.6580
C 1.0962 0.1111 0.3886
H -0.8306 0.4842 -2.5430
C -1.5305 0.4414 -1.7218
O 0.7363 -1.0895 -1.6802
O 2.8996 -1.4339 0.0783
C 0.1945 -0.8395 -0.4007
H 1.5966 -1.4956 -1.5291
H 0.1033 -1.7769 0.1597
O 4.5833 -0.3499 1.7945
C -2.7788 1.0437 -1.8356
H 1.2243 1.0335 -0.1858
C -1.1766 -0.2370 -0.5593
C -3.3410 0.2878 0.3903
C -3.6711 0.9649 -0.7760
H -3.0604 1.5688 -2.7362

Harmonic vibrations (cm^-1): 25, 40, 52, 60, 113, 143, 184, 199, 278, 299, 323, 359, 381, 402, 414, 456, 479, 522, 551, 556, 640, 659, 715, 743, 811, 833, 845, 857, 916, 954, 966, 990, 1035, 1073, 1080, 1114, 1119, 1133, 1159, 1194, 1206, 1231, 1247, 1278, 1308, 1314, 1338, 1356, 1386, 1432, 1438, 1455, 1462, 1492, 1533, 1624, 1650, 1755, 3004, 3007, 3036, 3043, 3085, 3168, 3205, 3212, 3220, 3734, 3782
Zero-point energy: 512.4 kJ/mol
Entropy at 298.15 K (vibrations below 60 cm^-1 counted as 60): 492.3 J/(mol K)
Rotational constants (GHz): 1.931, 0.208, 0.198